## Bonds broken and formed, computed (gas phase, 298.15 K, bond dissociation enthalpies in kJ/mol, machine-learned potential, ±3 kJ/mol)

CC(C)c1[nH]nc(C(O)C(F)F)c1C(F)(F)F + S -> FC(F)S + CC(C)c1[nH]nc(CO)c1C(F)(F)F
Broken: C-C in CC(C)c1[nH]nc(C(O)C(F)F)c1C(F)(F)F 328.7, S-H in S 380.5
Formed: C-S in FC(F)S 316.5, C-H in CC(C)c1[nH]nc(CO)c1C(F)(F)F 348.5
ΔH = 709.2 - 665.0 = 44.2 kJ/mol